Electron affinities of radicals, calculated (gas phase, 298.15 K, machine-learned potential, ±0.02 eV):

| radical | anion | electron affinity (eV) |
| --- | --- | --- |
| CC(C)(C)[CH]C#N | CC(C)(C)[CH-]C#N | 1.460 |
| CN(C)C(C)(C)[CH]C(N)=O | CN(C)C(C)(C)[CH-]C(N)=O | 1.519 |
| CO[CH]C(=O)CSC | CO[CH-]C(=O)CSC | 1.653 |
| COCC(=O)[CH]SC | COCC(=O)[CH-]SC | 1.899 |
| N#C[C](Br)CCC=O | N#C[C-](Br)CCC=O | 2.119 |
| CC(Cc1ccc(F)cc1)OC(=O)[CH][SiH3] | CC(Cc1ccc(F)cc1)OC(=O)[CH-][SiH3] | 2.544 |
| N#CC(Br)C[CH]C=O | N#CC(Br)C[CH-]C=O | 2.668 |
| CN(C)C(C)(C)CC([NH])=O | CN(C)C(C)(C)CC([NH-])=O | 2.816 |